# Conformers, computed (gas phase, atoms numbered as in the SMILES, hydrogens last, ±0.1 kcal/mol)

## NC[C@H]1CC[C@H](N)C1

conformer	shape	ΔE (kcal/mol)
1	H9-N1-C2-C3 -180°; N1-C2-C3-C4 -179°; C5-C6-N7-H19 -176°	0.00
2	H9-N1-C2-C3 58°; N1-C2-C3-C4 179°; C5-C6-N7-H19 -176°	0.04
3	H9-N1-C2-C3 179°; N1-C2-C3-C4 63°; C5-C6-N7-H19 66°	0.60
4	H9-N1-C2-C3 -71°; N1-C2-C3-C4 -62°; C5-C6-N7-H19 62°	0.68
5	H9-N1-C2-C3 59°; N1-C2-C3-C4 60°; C5-C6-N7-H19 61°	0.69

## NC[C@H]1CC[C@@H](N)C1

conformer	shape	ΔE (kcal/mol)
1	H9-N1-C2-C3 65°; N1-C2-C3-C4 177°; C5-C6-N7-H19 179°	0.00
2	H9-N1-C2-C3 -178°; N1-C2-C3-C4 177°; C5-C6-N7-H19 180°	0.10
3	H9-N1-C2-C3 58°; N1-C2-C3-C4 179°; C5-C6-N7-H19 55°	0.31
4	H9-N1-C2-C3 179°; N1-C2-C3-C4 -180°; C5-C6-N7-H19 179°	0.38
5	H9-N1-C2-C3 -65°; N1-C2-C3-C4 65°; C5-C6-N7-H19 55°	0.40

## NCC(=O)Nc1ccc(C(=O)Cc2nnsn2)cc1

conformer	shape	ΔE (kcal/mol)
1	H20-N1-C2-C3 150°; N1-C2-C3-O4 167°; C2-C3-N5-C6 -178°; C3-N5-C6-C7 177°; C8-C9-C10-O11 0°; hydrogen bond N5-H···N1 2.09 Å	0.00
2	H20-N1-C2-C3 92°; N1-C2-C3-O4 -168°; C2-C3-N5-C6 179°; C3-N5-C6-C7 178°; C8-C9-C10-O11 170°; hydrogen bond N5-H···N1 2.09 Å	0.57
3	H20-N1-C2-C3 -150°; N1-C2-C3-O4 -167°; C2-C3-N5-C6 177°; C3-N5-C6-C7 1°; C8-C9-C10-O11 170°; hydrogen bond N5-H···N1 2.09 Å	0.67
4	H20-N1-C2-C3 -148°; N1-C2-C3-O4 -168°; C2-C3-N5-C6 178°; C3-N5-C6-C7 -177°; C8-C9-C10-O11 168°; hydrogen bond N5-H···N1 2.09 Å	1.18
5	H20-N1-C2-C3 -91°; N1-C2-C3-O4 166°; C2-C3-N5-C6 -177°; C3-N5-C6-C7 -2°; C8-C9-C10-O11 -12°; hydrogen bond N5-H···N1 2.09 Å	1.19

## COC[C@](O)(CC(C)=O)OC

conformer	shape	ΔE (kcal/mol)
1	C1-O2-C3-C4 -174°; O2-C3-C4-O5 74°; C3-C4-O5-H17 -161°; C3-C4-C6-C7 -178°; C4-C6-C7-C8 125°; hydrogen bond O5-H···O9 1.90 Å	0.00
2	C1-O2-C3-C4 -173°; O2-C3-C4-O5 76°; C3-C4-O5-H17 -98°; C3-C4-C6-C7 75°; C4-C6-C7-C8 -132°; hydrogen bond O5-H···O9 1.83 Å	0.53

## C=C(C)C[C@H](C=O)c1ccc(F)cc1

conformer	shape	ΔE (kcal/mol)
1	C1-C2-C4-C5 -113°; C2-C4-C5-C6 -176°; C4-C5-C6-O7 -4°; C4-C5-C8-C9 -111°	0.00
2	C1-C2-C4-C5 6°; C2-C4-C5-C6 -170°; C4-C5-C6-O7 -5°; C4-C5-C8-C9 51°	0.82
3	C1-C2-C4-C5 -123°; C2-C4-C5-C6 177°; C4-C5-C6-O7 108°; C4-C5-C8-C9 -133°	0.83
4	C1-C2-C4-C5 102°; C2-C4-C5-C6 -76°; C4-C5-C6-O7 -19°; C4-C5-C8-C9 65°	0.87
5	C1-C2-C4-C5 0°; C2-C4-C5-C6 -70°; C4-C5-C6-O7 131°; C4-C5-C8-C9 -143°	1.26

## CSc1cc2c(Oc3nnn[nH]3)c(N)c(P(C)C)c(Cl)c2cn1

conformer	shape	ΔE (kcal/mol)
1	C1-S2-C3-C4 178°; C5-C6-O7-C8 -108°; C6-O7-C8-N9 -19°; C6-C13-N14-H29 -38°; C13-C15-P16-C17 -128°	0.00
2	C1-S2-C3-C4 179°; C5-C6-O7-C8 -92°; C6-O7-C8-N9 128°; C6-C13-N14-H29 166°; C13-C15-P16-C17 -124°	0.05
3	C1-S2-C3-C4 180°; C5-C6-O7-C8 90°; C6-O7-C8-N9 168°; C6-C13-N14-H29 -167°; C13-C15-P16-C17 -130°	0.06
4	C1-S2-C3-C4 -179°; C5-C6-O7-C8 85°; C6-O7-C8-N9 5°; C6-C13-N14-H29 -166°; C13-C15-P16-C17 -129°	0.18